Conformers of COCC[SiH2]N(C)C, calculated (isolated molecules, atoms numbered as in the SMILES, hydrogens last, ±0.1 kcal/mol)

conformer	shape	ΔE (kcal/mol)
1	C1-O2-C3-C4 -178°; O2-C3-C4-Si5 52°; C3-C4-Si5-N6 -79°; C4-Si5-N6-C7 82°	0.00
2	C1-O2-C3-C4 -179°; O2-C3-C4-Si5 179°; C3-C4-Si5-N6 54°; C4-Si5-N6-C7 -161°	0.52
3	C1-O2-C3-C4 180°; O2-C3-C4-Si5 179°; C3-C4-Si5-N6 -59°; C4-Si5-N6-C7 85°	0.77
4	C1-O2-C3-C4 -180°; O2-C3-C4-Si5 -180°; C3-C4-Si5-N6 180°; C4-Si5-N6-C7 76°	1.21